**Reaction enthalpies from bond strengths, calculated (gas phase, 298.15 K, bond dissociation enthalpies in kcal/mol, machine-learned potential, ±0.6 kcal/mol)**

O=CC1CCN(Cc2ccccc2)CC1 + S (hydrogen sulfide) → O=CS + c1ccc(CN2CCCCC2)cc1: ΔH 0.7 kcal/mol
  broken: C-C in O=CC1CCN(Cc2ccccc2)CC1 82.9, S-H in S (hydrogen sulfide) 90.9
  formed: C-S in O=CS 73.9, C-H in c1ccc(CN2CCCCC2)cc1 99.2